Calculated conformers (gas phase, atoms numbered as in the SMILES, hydrogens last, from a machine-learned potential, ±0.1 kcal/mol)

N#CC[C@H]1CC[C@H](Br)C1:

conformer: shape; energy above the lowest (kcal/mol)
- 1: C2-C3-C4-C5 -57°; 0.00
- 2: C2-C3-C4-C5 63°; 1.21
- 3: C2-C3-C4-C5 62°; 2.87

N#CC[C@H]1CC[C@@H](C(F)F)C1:

conformer: shape | energy above the lowest (kcal/mol)
- 1: C2-C3-C4-C5 -178°; C6-C7-C8-F9 54° | 0.00
- 2: C2-C3-C4-C5 -60°; C6-C7-C8-F9 -63° | 0.20
- 3: C2-C3-C4-C5 63°; C6-C7-C8-F9 177° | 0.41
- 4: C2-C3-C4-C5 -59°; C6-C7-C8-F9 53° | 0.49

N#CC[C@H]1CC[C@H](C2CC2)C1:

- 1: C2-C3-C4-C5 -64°; C6-C7-C8-C9 86° | 0.00
- 2: C2-C3-C4-C5 -57°; C6-C7-C8-C9 160° | 0.62
- 3: C2-C3-C4-C5 62°; C6-C7-C8-C9 156° | 0.82
- 4: C2-C3-C4-C5 -179°; C6-C7-C8-C9 155° | 0.86
- 5: C2-C3-C4-C5 62°; C6-C7-C8-C9 161° | 1.21

N#CC[C@H]1CC[C@H]([C@H]2CO2)C1:

- 1: C2-C3-C4-C5 -60°; C6-C7-C8-C9 -150° | 0.00
- 2: C2-C3-C4-C5 -58°; C6-C7-C8-C9 97° | 0.48
- 3: C2-C3-C4-C5 62°; C6-C7-C8-C9 97° | 0.54
- 4: C2-C3-C4-C5 61°; C6-C7-C8-C9 95° | 0.58
- 5: C2-C3-C4-C5 -179°; C6-C7-C8-C9 94° | 0.94

N#CC[C@H]1CC[C@@H]([C@@H]2CO2)C1:

- 1: C2-C3-C4-C5 -178°; C6-C7-C8-C9 141° | 0.00
- 2: C2-C3-C4-C5 -60°; C6-C7-C8-C9 -95° | 0.06
- 3: C2-C3-C4-C5 64°; C6-C7-C8-C9 145° | 0.15
- 4: C2-C3-C4-C5 -59°; C6-C7-C8-C9 26° | 0.22
- 5: C2-C3-C4-C5 62°; C6-C7-C8-C9 -101° | 0.52

N#CC[C@H]1CC[C@@H](CCl)C1:

- 1: C2-C3-C4-C5 -178°; C6-C7-C8-Cl9 57° | 0.00
- 2: C2-C3-C4-C5 -59°; C6-C7-C8-Cl9 -179° | 0.11
- 3: C2-C3-C4-C5 62°; C6-C7-C8-Cl9 57° | 0.13
- 4: C2-C3-C4-C5 -61°; C6-C7-C8-Cl9 -64° | 0.32
- 5: C2-C3-C4-C5 -180°; C6-C7-C8-Cl9 -63° | 0.60